Calculated conformers of OB(O)[C@@]12CC[C@H]3NCSC[C@]31CCS2 (isolated molecules, atoms numbered as in the SMILES, hydrogens last, ±0.1 kcal/mol)

conformer: shape, relative energy (kcal/mol)
1: H16-O1-B2-O3 -1°; O1-B2-O3-H17 173°; O1-B2-C4-C5 -39°; C6 on C7 axial; C13 on C12 axial; C4 on C12 equatorial, 0.00
2: H16-O1-B2-O3 -5°; O1-B2-O3-H17 163°; O1-B2-C4-C5 135°; C6 on C7 equatorial; C13 on C12 equatorial; C4 on C12 axial; hydrogen bond O3-H···N8 2.00 Å, 2.71
3: H16-O1-B2-O3 177°; O1-B2-O3-H17 172°; O1-B2-C4-C5 135°, 2.87
4: H16-O1-B2-O3 177°; O1-B2-O3-H17 161°; O1-B2-C4-C5 140°; C6 on C7 equatorial; C13 on C12 equatorial; C4 on C12 axial; hydrogen bond O3-H···N8 2.10 Å, 3.96